Heats of reaction, calculated (isolated molecules, 298.15 K, ±3 kJ/mol)

reaction	type	heat of reaction (kJ/mol)
C=Cc1cccc(C(=O)OCC(=O)O)c1 + O ⇌ O=C(O)COC(=O)c1cccc(CCO)c1	addition of water to the C=C bond	-28
C=Cc1cccc(C(=O)OCC(=O)O)c1 + ClCl ⇌ C=Cc1cc(Cl)cc(C(=O)OCC(=O)O)c1 + Cl	chlorination of the aromatic ring	-121
C=Cc1cccc(C(=O)OCC(=O)O)c1 + C ⇌ C=Cc1cccc(C(=O)OCC)c1 + O=CO	exchange of groups with methane	23
C=Cc1cccc(C(=O)OCC(=O)O)c1 + C=CC=C ⇌ O=C(O)COC(=O)c1cccc(C2CC=CCC2)c1	Diels-Alder reaction with 1,3-butadiene	-158
C=Cc1cccc(C(=O)OCC(=O)O)c1 + Cl ⇌ O=C(O)COC(=O)c1cccc(CCCl)c1	addition of hydrogen chloride to the C=C bond	-54
C=Cc1cccc(C(=O)OCC(=O)O)c1 + ClCl ⇌ C=Cc1cccc(C(=O)OC(Cl)C(=O)O)c1 + Cl	chlorination of a saturated carbon	-103
C=Cc1cccc(C(=O)OCC(=O)O)c1 + O[N+](=O)[O-] ⇌ C=Cc1ccc([N+](=O)[O-])c(C(=O)OCC(=O)O)c1 + O	nitration of the aromatic ring with nitric acid	-101
C=Cc1cccc(C(=O)OCC(=O)O)c1 + Br ⇌ O=C(O)COC(=O)c1cccc(CCBr)c1	addition of hydrogen bromide to the C=C bond	-63
COc1ccc(Cl)nn1 + ClCl ⇌ COc1cc(Cl)c(Cl)nn1 + Cl	chlorination of the aromatic ring	-110
COc1ccc(Cl)nn1 + ClCl ⇌ ClCOc1ccc(Cl)nn1 + Cl	chlorination of a saturated carbon	-118
COc1ccc(Cl)nn1 + ClCl ⇌ COc1nnc(Cl)cc1Cl + Cl	chlorination of the aromatic ring	-111
COc1ccc(Cl)nn1 + O[N+](=O)[O-] ⇌ COc1cc([N+](=O)[O-])c(Cl)nn1 + O	nitration of the aromatic ring with nitric acid	-82
COc1ccc(Cl)nn1 + O[N+](=O)[O-] ⇌ COc1nnc(Cl)cc1[N+](=O)[O-] + O	nitration of the aromatic ring with nitric acid	-83
N#CCC=CC(=O)CS + O ⇌ N#CCCC(O)C(=O)CS	addition of water to the C=C bond	-48
N#CCC=CC(=O)CS + ClCl ⇌ N#CC(Cl)C=CC(=O)CS + Cl	chlorination of a saturated carbon	-89
N#CCC=CC(=O)CS + CO ⇌ COC(O)(C=CCC#N)CS	addition of methanol to the carbonyl group	-48
N#CCC=CC(=O)CS + C ⇌ CCS + N#CCC=CC=O	exchange of groups with methane	33
N#CCC=CC(=O)CS + C#N ⇌ N#CCC=CC(O)(C#N)CS	addition of hydrogen cyanide to the carbonyl group	-38
N#CCC=CC(=O)CS + C ⇌ C=CC(=O)CS + CCC#N	exchange of groups with methane	17
N#CCC=CC(=O)CS + Cl ⇌ N#CCC(Cl)CC(=O)CS	addition of hydrogen chloride to the C=C bond	-56
N#CCC=CC(=O)CS + O ⇌ N#CCC(O)CC(=O)CS	addition of water to the C=C bond	-55
COc1ccc(C(CCCl)=NO)cc1 + ClCl ⇌ COc1ccc(C(=NO)C(Cl)CCl)cc1 + Cl	chlorination of a saturated carbon	-109
COc1ccc(C(CCCl)=NO)cc1 + C ⇌ CCC(=NO)c1ccc(OC)cc1 + CCl	exchange of groups with methane	19
COc1ccc(C(CCCl)=NO)cc1 + O ⇌ COc1ccc(C(CCO)=NO)cc1 + Cl	exchange of chlorine for hydroxyl	28
COc1ccc(C(CCCl)=NO)cc1 + O[N+](=O)[O-] ⇌ COc1ccc(C(CCCl)=NO)c([N+](=O)[O-])c1 + O	nitration of the aromatic ring with nitric acid	-113
COc1ccc(C(CCCl)=NO)cc1 + ClCl ⇌ COc1ccc(C(CCCl)=NO)cc1Cl + Cl	chlorination of the aromatic ring	-114
COc1ccc(C(CCCl)=NO)cc1 + O[N+](=O)[O-] ⇌ COc1ccc(C(CCCl)=NO)cc1[N+](=O)[O-] + O	nitration of the aromatic ring with nitric acid	-99
COc1ccc(C(CCCl)=NO)cc1 ⇌ C=CC(=NO)c1ccc(OC)cc1 + Cl	loss of hydrogen chloride	59
COc1ccc(C(CCCl)=NO)cc1 + [H][H] ⇌ COc1ccc(C(CCCl)NO)cc1	hydrogenation of the C=N bond	-50